## Bond lengths and angles (computed, gas phase, atoms numbered as in the SMILES, hydrogens last)

### N#C/C=C\CBr

| bond | length (Å) |
| --- | --- |
| N1#C2 | 1.158 |
| C2-C3 | 1.430 |
| C3=C4 | 1.339 |
| C4-C5 | 1.482 |
| C5-Br6 | 1.951 |

| angle | value (degrees) |
| --- | --- |
| N1-C2-C3 | 179.7 |
| C2-C3-C4 | 122.3 |
| C3-C4-C5 | 124.2 |
| C4-C5-Br6 | 109.2 |

### O=CCC(=O)OC(=O)Cc1ccco1

| bond | length (Å) |
| --- | --- |
| O1=C2 | 1.204 |
| C2-C3 | 1.516 |
| C3-C4 | 1.502 |
| C4=O5 | 1.200 |
| C4-O6 | 1.357 |
| O6-C7 | 1.405 |
| C7=O8 | 1.187 |
| C7-C9 | 1.513 |
| C9-C10 | 1.487 |
| C10:C11 | 1.355 |
| C11:C12 | 1.433 |
| C12:C13 | 1.353 |
| C13:O14 | 1.365 |
| O14:C10 | 1.365 |

| angle | value (degrees) |
| --- | --- |
| O1-C2-C3 | 122.9 |
| C2-C3-C4 | 109.2 |
| C3-C4-O5 | 124.4 |
| C3-C4-O6 | 111.9 |
| O5-C4-O6 | 123.7 |
| C4-O6-C7 | 118.1 |
| O6-C7-O8 | 119.1 |
| O6-C7-C9 | 114.6 |
| O8-C7-C9 | 126.1 |
| C7-C9-C10 | 112.8 |
| C9-C10-C11 | 132.9 |
| C9-C10-O14 | 116.9 |
| C11-C10-O14 | 110.1 |
| C10-C11-C12 | 106.4 |